Deprotonation enthalpies (computed, isolated molecules, 298.15 K, from a machine-learned potential, ±1.9 kJ/mol)

**CC(C)(C=O)CO**

ion formed	atom	deprotonation enthalpy (kJ/mol)
CC(C)(C=O)C[O-]	O	1534.8

**CC(C)(C=O)C[N+](=O)[O-]**

ion formed	atom	deprotonation enthalpy (kJ/mol)
CC(C)(C=O)[CH-][N+](=O)[O-]	C	1446.3